## Enthalpies of isomers, computed (gas phase, 298.15 K)

### C8H9NO3 (±0.01 eV)

isomer	enthalpy above the lowest of these (eV)
CC#C[C@@H]1COC(=O)[C@@H]1C(N)=O	0.045
CC#C[C@@H]1COC(=O)[C@H]1C(N)=O	0.000

### C4H5ClF3NO2 (±0.02 eV)

isomer	enthalpy above the lowest of these (eV)
N[C@@H](Cl)C(=O)OCC(F)(F)F	0.349
O=C(NCC(F)(F)F)OCCl	0.000

### C8H9N3O4 (±0.011 eV)

isomer	enthalpy above the lowest of these (eV)
Cc1ncc([N+](=O)[O-])cc1/C=N/OCO	0.000
Cc1ncc([N+](=O)[O-])cc1/C=N\OCO	0.082

### C6H11FSi (±0.008 eV)

isomer	enthalpy above the lowest of these (eV)
FC[C@@H]1C[C@@H]1/C=C\[SiH3]	0.082
FC[C@@H]1C[C@H]1/C=C/[SiH3]	0.000
FC[C@@H]1C[C@@H]1/C=C/[SiH3]	0.006
FC[C@@H]1C[C@H]1/C=C\[SiH3]	0.089

### C20H30O (±0.013 eV)

isomer	enthalpy above the lowest of these (eV)
CC(C)(C)[C@@H]1C[C@@H]2CCCC[C@@]2([C@@H](O)c2ccccc2)C1	0.335
CC(C)(C)[C@@H]1C[C@H]2CCCC[C@@]2([C@H](O)c2ccccc2)C1	0.000
CC(C)(C)[C@@H]1C[C@@H]2CCCC[C@]2([C@H](O)c2ccccc2)C1	0.027
CC(C)(C)[C@@H]1C[C@@H]2CCCC[C@@]2([C@H](O)c2ccccc2)C1	0.282

### C11H16N2O3S (±0.012 eV)

isomer	enthalpy above the lowest of these (eV)
CO[C@@H]1N[C@H]([C@](C)(C=O)c2cocc2N)CS1	0.000
CO[C@@H]1N[C@@H]([C@@](C)(C=O)c2cocc2N)CS1	0.029
CO[C@@H]1N[C@H]([C@@](C)(C=O)c2cocc2N)CS1	0.138
CO[C@@H]1N[C@@H]([C@](C)(C=O)c2cocc2N)CS1	0.091